# Calculated heats of reaction (isolated molecules, 298.15 K, machine-learned potential, ±0.5 kcal/mol)

reaction: ΔH (kcal/mol), ΔG (kcal/mol), log10 K
CC(N)CBr + CCl (chloromethane) ⇌ NC(CCl)CBr + C (methane): -4.2, -2.7, 2.0
NC(CCl)CCl + Br (hydrogen bromide) ⇌ NC(CCl)CBr + Cl (hydrogen chloride): -2.3, -2.2, 1.6